## Computed interaction energies of C/C=C/P(C)C and O, P···H (gas phase, molecules kept rigid in the shapes that they have in contact, zero with the same shapes far apart, ±0.1 kcal/mol)

distance (Å): interaction energy (kcal/mol)
- 2.10: -2.9
- 2.30: -5.0
- 2.50: -5.4
- 2.70: -5.2
- 2.90: -4.6
- 3.20: -3.6
- 3.50: -2.7
- 4.00: -1.7
- 4.50: -1.1
- 5.50: -0.5
- 6.50: -0.2
- 8.50: -0.1